# Computed conformers of Fc1ccc(C/N=C/Cc2ccccc2)cc1 (isolated molecules, atoms numbered as in the SMILES, hydrogens last, ±0.1 kcal/mol)

conformer	shape	ΔE (kcal/mol)
1	C4-C5-C6-N7 127°; C5-C6-N7-C8 -118°; N7-C8-C9-C10 -110°; C8-C9-C10-C11 -121°	0.00
2	C4-C5-C6-N7 -122°; C5-C6-N7-C8 116°; N7-C8-C9-C10 108°; C8-C9-C10-C11 123°	0.00
3	C4-C5-C6-N7 -49°; C5-C6-N7-C8 -119°; N7-C8-C9-C10 -112°; C8-C9-C10-C11 -124°	0.02
4	C4-C5-C6-N7 -45°; C5-C6-N7-C8 -125°; N7-C8-C9-C10 115°; C8-C9-C10-C11 104°	0.34
5	C4-C5-C6-N7 41°; C5-C6-N7-C8 117°; N7-C8-C9-C10 -125°; C8-C9-C10-C11 -112°	0.45